## Computed tautomeric equilibria (isolated molecules, 298.15 K, from a machine-learned potential, ±0.6 kcal/mol)

tautomer A: tautomer B; ΔH (A to B) (kcal/mol); ΔG (A to B) (kcal/mol); B at equilibrium (%)
COC(O)=CN=C(O)OCN: COC(=O)CNC(=O)OCN; -40.8; -41.4; >99
COC(O)=CNC(=O)OCN: COC(=O)CNC(=O)OCN; -24.6; -25.1; >99
COC(=O)CN=C(O)OCN: COC(=O)CNC(=O)OCN; -20.0; -20.9; >99
C=C(O)NCOC(=O)NC=C(O)OC: COC(=O)CNC(=O)OCNC(C)=O; -49.8; -49.9; >99
C=C(O)NCOC(O)=NC=C(O)OC: COC(=O)CNC(=O)OCNC(C)=O; -62.3; -63.5; >99
COC(=O)CN=C(O)OCNC(C)=O: COC(=O)CNC(=O)OCNC(C)=O; -15.6; -15.9; >99
COC(=O)CN=C(O)OCN=C(C)O: COC(=O)CNC(=O)OCNC(C)=O; -28.6; -30.8; >99
COC(O)=CNC(=O)OCO: COC(=O)CNC(=O)OCO; -23.2; -24.0; >99
COC(O)=CN=C(O)OCO: COC(=O)CNC(=O)OCO; -43.2; -44.2; >99
COC(=O)CN=C(O)OCO: COC(=O)CNC(=O)OCO; -18.6; -19.9; >99
C=C(O)OCOC(=O)NCC(=O)OC: COC(=O)CNC(=O)OCOC(C)=O; -23.9; -25.3; >99
COC(O)=CN=C(O)OCOC(C)=O: COC(=O)CNC(=O)OCOC(C)=O; -38.7; -39.7; >99
C=C(O)OCOC(=O)NC=C(O)OC: COC(=O)CNC(=O)OCOC(C)=O; -48.6; -50.1; >99
C=C(O)OCOC(O)=NCC(=O)OC: COC(=O)CNC(=O)OCOC(C)=O; -41.7; -44.4; >99
COC(O)=CN=C(O)OCS(C)(=O)=O: COC(=O)CNC(=O)OCS(C)(=O)=O; -42.3; -42.3; >99
COC(O)=CNC(=O)OCS(C)(=O)=O: COC(=O)CNC(=O)OCS(C)(=O)=O; -25.9; -25.3; >99
COC(=O)CN=C(O)OCS(C)(=O)=O: COC(=O)CNC(=O)OCS(C)(=O)=O; -20.2; -19.6; >99
COC(=O)CNC(=O)OC=[N+]([O-])O: COC(=O)CNC(=O)OC[N+](=O)[O-]; -17.6; -17.3; >99
COC(O)=CNC(=O)OC=[N+]([O-])O: COC(=O)CNC(=O)OC[N+](=O)[O-]; -42.0; -42.4; >99
COC(O)=CN=C(O)OC=[N+]([O-])O: COC(=O)CNC(=O)OC[N+](=O)[O-]; -57.6; -57.7; >99
COC(=O)CN=C(O)OC=[N+]([O-])O: COC(=O)CNC(=O)OC[N+](=O)[O-]; -37.0; -37.9; >99